Electron affinities of radicals, calculated (isolated molecules, 298.15 K, from a machine-learned potential, ±0.4 kcal/mol)

| radical | anion | electron affinity (kcal/mol) |
| --- | --- | --- |
| [S]CC1CCC1 | [S-]CC1CCC1 | 47.3 |
| [S]CC1CO1 | [S-]CC1CO1 | 53.0 |
| [S]CCCl | [S-]CCCl | 56.8 |
| [S]CCl | [S-]CCl | 60.4 |